Vibrations (calculated, gas phase, harmonic)

C/C(=C\B(O)O)C1CCC1, C7H13BO2:

Harmonic vibrations (cm^-1): 34, 64, 103, 124, 149, 183, 231, 268, 322, 390, 448, 504, 516, 568, 578, 652, 668, 759, 793, 813, 878, 910, 941, 943, 965, 989, 1017, 1040, 1044, 1055, 1089, 1141, 1198, 1203, 1247, 1253, 1261, 1273, 1284, 1309, 1371, 1398, 1423, 1430, 1483, 1490, 1491, 1502, 1517, 1687, 3021, 3029, 3056, 3062, 3069, 3081, 3098, 3116, 3121, 3135, 3181, 3852, 3895
Zero-point energy: 5.376 eV
Entropy at 298.15 K (vibrations below 60 cm^-1 counted as 60): 430.6 J/(mol K)
Rotational constants (GHz): 2.741, 0.650, 0.549

C=C[C@H](S/C=C/CCl)[Si](C)(C)C, C9H17ClSSi:

Harmonic vibrations (cm^-1): 20, 23, 37, 70, 79, 84, 133, 138, 148, 156, 160, 171, 179, 203, 214, 255, 263, 299, 319, 356, 401, 457, 599, 648, 677, 681, 703, 704, 714, 761, 780, 801, 822, 845, 867, 868, 883, 926, 943, 958, 972, 1021, 1097, 1122, 1136, 1178, 1247, 1268, 1290, 1291, 1297, 1299, 1318, 1320, 1453, 1456, 1458, 1460, 1468, 1468, 1477, 1490, 1663, 1672, 3029, 3029, 3030, 3033, 3089, 3110, 3111, 3112, 3116, 3118, 3121, 3140, 3146, 3150, 3152, 3175, 3235
Zero-point energy: 6.395 eV
Entropy at 298.15 K (vibrations below 60 cm^-1 counted as 60): 571.9 J/(mol K)
Rotational constants (GHz): 1.157, 0.234, 0.221

C=C[C@H](S/C=C\CCl)[Si](C)(C)C, C9H17ClSSi:

Harmonic vibrations (cm^-1): 18, 21, 40, 55, 76, 82, 134, 140, 154, 156, 163, 178, 191, 202, 224, 241, 268, 290, 320, 398, 456, 544, 599, 647, 676, 681, 691, 704, 715, 756, 765, 785, 802, 821, 867, 868, 883, 927, 933, 959, 968, 1020, 1058, 1120, 1135, 1182, 1246, 1247, 1288, 1290, 1292, 1298, 1321, 1377, 1453, 1456, 1459, 1459, 1468, 1468, 1476, 1485, 1656, 1673, 3029, 3029, 3030, 3035, 3086, 3110, 3111, 3112, 3116, 3119, 3120, 3140, 3146, 3151, 3161, 3183, 3237
Zero-point energy: 6.400 eV
Entropy at 298.15 K (vibrations below 60 cm^-1 counted as 60): 570.0 J/(mol K)
Rotational constants (GHz): 1.011, 0.270, 0.241

CC(=O)[C@H]1CNC[C@@H](NN)[C@@H]1S(N)(=O)=O, C7H16N4O3S:

Harmonic vibrations (cm^-1): 47, 53, 88, 115, 128, 145, 152, 158, 174, 219, 253, 269, 279, 316, 333, 355, 373, 411, 422, 442, 474, 500, 512, 572, 586, 609, 650, 656, 772, 807, 822, 866, 908, 929, 951, 967, 982, 986, 1030, 1039, 1082, 1093, 1112, 1127, 1146, 1166, 1173, 1189, 1198, 1216, 1264, 1271, 1293, 1316, 1324, 1345, 1362, 1380, 1384, 1392, 1405, 1428, 1470, 1477, 1486, 1505, 1518, 1532, 1597, 1675, 1777, 2974, 2987, 3041, 3056, 3064, 3073, 3079, 3109, 3115, 3164, 3465, 3518, 3537, 3540, 3583, 3648
Zero-point energy: 7.068 eV
Entropy at 298.15 K (vibrations below 60 cm^-1 counted as 60): 520.5 J/(mol K)
Rotational constants (GHz): 0.656, 0.563, 0.388

Cc1ccc(C[C@H](C#N)CC=O)cc1, C12H13NO:

Harmonic vibrations (cm^-1): 12, 25, 52, 69, 93, 131, 156, 163, 189, 254, 305, 322, 373, 387, 416, 463, 506, 546, 614, 651, 665, 719, 727, 770, 824, 842, 860, 877, 903, 956, 971, 991, 1000, 1022, 1041, 1065, 1070, 1120, 1135, 1206, 1207, 1226, 1240, 1248, 1296, 1315, 1328, 1352, 1380, 1404, 1418, 1419, 1446, 1454, 1496, 1498, 1504, 1557, 1622, 1666, 1780, 2289, 2945, 3039, 3040, 3063, 3070, 3084, 3107, 3126, 3128, 3163, 3172, 3181, 3190
Zero-point energy: 6.010 eV
Entropy at 298.15 K (vibrations below 60 cm^-1 counted as 60): 494.8 J/(mol K)
Rotational constants (GHz): 1.041, 0.468, 0.365

C[C@H]1C[C@H](C(=O)O[C@H]2CCO[C@H]2C)C[C@@H]2CCC[C@H]2C1, C17H28O3:

Harmonic vibrations (cm^-1): 19, 40, 50, 72, 79, 86, 103, 114, 119, 188, 207, 226, 236, 239, 262, 280, 295, 304, 326, 337, 358, 368, 418, 438, 473, 503, 528, 567, 598, 626, 655, 684, 733, 750, 803, 820, 833, 849, 868, 873, 883, 897, 912, 921, 933, 940, 956, 968, 976, 989, 1010, 1013, 1043, 1058, 1060, 1070, 1074, 1080, 1096, 1113, 1130, 1133, 1160, 1160, 1178, 1181, 1191, 1204, 1218, 1220, 1222, 1235, 1258, 1271, 1280, 1298, 1300, 1304, 1320, 1329, 1331, 1333, 1342, 1348, 1356, 1358, 1374, 1382, 1389, 1395, 1397, 1399, 1406, 1409, 1413, 1418, 1424, 1482, 1488, 1490, 1492, 1495, 1496, 1496, 1504, 1506, 1507, 1515, 1536, 1782, 2986, 2991, 3006, 3010, 3014, 3024, 3025, 3027, 3034, 3040, 3042, 3043, 3046, 3049, 3050, 3069, 3081, 3083, 3088, 3089, 3092, 3098, 3105, 3106, 3118, 3127, 3138, 3150
Zero-point energy: 11.773 eV
Entropy at 298.15 K (vibrations below 60 cm^-1 counted as 60): 596.8 J/(mol K)
Rotational constants (GHz): 0.674, 0.198, 0.184